## Calculated conformers (gas phase, atoms numbered as in the SMILES, hydrogens last, machine-learned potential, ±0.004 eV)

### N#CCC#Cc1ccc(CS(N)(=O)=O)cc1

conformer  shape                                                           ΔE (eV)
1          C8-C9-C10-S11 -79°; C9-C10-S11-N12 -60°; C10-S11-N12-H23 -124°  0.000
2          C8-C9-C10-S11 78°; C9-C10-S11-N12 60°; C10-S11-N12-H23 -108°    0.007
3          C8-C9-C10-S11 88°; C9-C10-S11-N12 179°; C10-S11-N12-H23 117°    0.031
4          C8-C9-C10-S11 106°; C9-C10-S11-N12 -54°; C10-S11-N12-H23 64°    0.033
5          C8-C9-C10-S11 -91°; C9-C10-S11-N12 180°; C10-S11-N12-H23 117°   0.035

### N#CCC(=O)C1(S(N)(=O)=O)CCC1

conformer  shape                                                                     ΔE (eV)
1          C2-C3-C4-O5 90°; C3-C4-C6-S7 49°; C4-C6-S7-N8 57°; C6-S7-N8-H16 -105°     0.000
2          C2-C3-C4-O5 -88°; C3-C4-C6-S7 -53°; C4-C6-S7-N8 -56°; C6-S7-N8-H16 -122°  0.008
3          C2-C3-C4-O5 -7°; C3-C4-C6-S7 -92°; C4-C6-S7-N8 -63°; C6-S7-N8-H16 -72°    0.030
4          C2-C3-C4-O5 -90°; C3-C4-C6-S7 85°; C4-C6-S7-N8 70°; C6-S7-N8-H16 -108°    0.042
5          C2-C3-C4-O5 -125°; C3-C4-C6-S7 55°; C4-C6-S7-N8 177°; C6-S7-N8-H16 -112°  0.080

### N#CCC(=O)Nc1snnc1Cl

conformer  shape                                                ΔE (eV)
1          C2-C3-C4-O5 179°; C3-C4-N6-C7 -180°; C4-N6-C7-S8 0°  0.000
2          C2-C3-C4-O5 107°; C3-C4-N6-C7 -6°; C4-N6-C7-S8 11°   0.390
3          C2-C3-C4-O5 0°; C3-C4-N6-C7 0°; C4-N6-C7-S8 -1°      0.409

### N#CCC(=O)c1[nH]nc([C@@](Cl)(Br)O/C=N/O)c1S(N)(=O)=O

conformer  shape                                                                                                                                                                 ΔE (eV)
1          C2-C3-C4-O5 -148°; C3-C4-C6-N7 -140°; N8-C9-C10-Cl11 -28°; C9-C10-O13-C14 73°; C10-O13-C14-N15 146°; hydrogen bond N19-H···N1 2.30 Å                                  0.000
2          C2-C3-C4-O5 17°; C3-C4-C6-N7 159°; N8-C9-C10-Cl11 -22°; C9-C10-O13-C14 63°; C10-O13-C14-N15 -2°                                                                       0.031
3          C2-C3-C4-O5 120°; C3-C4-C6-N7 140°; N8-C9-C10-Cl11 -9°; C9-C10-O13-C14 64°; C10-O13-C14-N15 -105°; hydrogen bond O16-H···N1 2.07 Å; hydrogen bond N19-H···N15 1.98 Å  0.037
4          C2-C3-C4-O5 102°; C3-C4-C6-N7 162°; N8-C9-C10-Cl11 -14°; C9-C10-O13-C14 49°; C10-O13-C14-N15 -133°; hydrogen bond N19-H···N15 2.17 Å                                  0.068
5          C2-C3-C4-O5 -59°; C3-C4-C6-N7 148°; N8-C9-C10-Cl11 -24°; C9-C10-O13-C14 63°; C10-O13-C14-N15 -2°                                                                      0.121

### N#CCC(=O)c1[nH]nc([C@@](Cl)(Br)O/C=N\O)c1S(N)(=O)=O

conformer  shape                                                                                                                                                                                                    ΔE (eV)
1          C2-C3-C4-O5 -2°; C3-C4-C6-N7 -179°; N8-C9-C10-Cl11 -109°; C9-C10-O13-C14 178°; C10-O13-C14-N15 -160°; hydrogen bond N19-H···O16 2.01 Å                                                                   0.000
2          C2-C3-C4-O5 -149°; C3-C4-C6-N7 -140°; N8-C9-C10-Cl11 -37°; C9-C10-O13-C14 -175°; C10-O13-C14-N15 166°; hydrogen bond O16-H···O20 1.91 Å; hydrogen bond N19-H···N1 2.23 Å                                 0.005
3          C2-C3-C4-O5 109°; C3-C4-C6-N7 149°; N8-C9-C10-Cl11 -19°; C9-C10-O13-C14 61°; C10-O13-C14-N15 -159°; hydrogen bond N19-H···O16 2.05 Å                                                                     0.126
4          C2-C3-C4-O5 132°; C3-C4-C6-N7 160°; N8-C9-C10-Cl11 110°; C9-C10-O13-C14 72°; C10-O13-C14-N15 -177°; hydrogen bond N19-H···N1 2.12 Å                                                                      0.132
5          C2-C3-C4-O5 130°; C3-C4-C6-N7 42°; N8-C9-C10-Cl11 -108°; C9-C10-O13-C14 -55°; C10-O13-C14-N15 145°; hydrogen bond O16-H···O21 2.13 Å; hydrogen bond N19-H···O16 2.07 Å; hydrogen bond N19-H···O5 2.20 Å  0.164

### N#CCC(=O)c1cc(Cc2cccc3nnc(Cl)nc23)c(S)s1

conformer  shape                                                                                          ΔE (eV)
1          C2-C3-C4-O5 -129°; C3-C4-C6-C7 -5°; C7-C8-C9-C10 64°; C8-C9-C10-C11 -103°; C8-C21-S22-H32 53°  0.000
2          C2-C3-C4-O5 120°; C3-C4-C6-C7 2°; C7-C8-C9-C10 -97°; C8-C9-C10-C11 -108°; C8-C21-S22-H32 136°  0.020
3          C2-C3-C4-O5 0°; C3-C4-C6-C7 -2°; C7-C8-C9-C10 98°; C8-C9-C10-C11 109°; C8-C21-S22-H32 -136°    0.061